## Bond dissociation enthalpy by substituent, calculated (gas phase, 298.15 K, ±1.8 kJ/mol)

substituent: molecule; product; bond dissociation enthalpy (kJ/mol)
hydroxymethyl: OCCOCS; OC[CH]OCS + [H]; 407
acetoxy: CC(=O)OCOCS; CC(=O)O[CH]OCS + [H]; 425
mercapto: SCOCS; S[CH]OCS + [H]; 401
aminomethyl: NCCOCS; NC[CH]OCS + [H]; 404
amino: NCOCS; N[CH]OCS + [H]; 398